# Bond strengths (computed, gas phase, 298.15 K, ±2 kJ/mol)

## COCC=Cc1cccc(C#N)c1

bond: radicals formed | bond dissociation enthalpy (kJ/mol)
- C-O: C[O] + [CH2]C=Cc1cccc(C#N)c1 | 278
- C-H: CO[CH]C=Cc1cccc(C#N)c1 + [H] | 318
- C-O: [CH3] + N#Cc1cccc(C=CC[O])c1 | 351
- C-H: [CH2]OCC=Cc1cccc(C#N)c1 + [H] | 405
- C-C: [CH2]OC + [CH]=Cc1cccc(C#N)c1 | 409
- C-H: COCC=[C]c1cccc(C#N)c1 + [H] | 440
- C-H: COC[C]=Cc1cccc(C#N)c1 + [H] | 459
- C-H: COCC=Cc1[c]ccc(C#N)c1 + [H] | 473
- C-H: COCC=Cc1c[c]cc(C#N)c1 + [H] | 474
- C-H: COCC=Cc1[c]c(C#N)ccc1 + [H] | 475
- C-H: COCC=Cc1cc[c]c(C#N)c1 + [H] | 481
- C-C: [CH]=CCOC + N#Cc1c[c]ccc1 | 493
- C-C: COCC=Cc1c[c]ccc1 + [C]#N | 560

## C#CCC=C=C

- C-C: C#C[CH2] + [CH]=C=C | 282
- C-H: C#C[CH]C=C=C + [H] | 332
- C-H: [CH]=C=CCC#C + [H] | 377
- C-H: C#CC[C]=C=C + [H] | 378
- C-C: [C]#C + [CH2]C=C=C | 465
- C-H: [C]#CCC=C=C + [H] | 558

## Brc1cnccc1Cc1ccccc1

- C-Br: [Br] + [c]1cnccc1Cc1ccccc1 | 347
- C-H: Brc1cnccc1[CH]c1ccccc1 + [H] | 353
- C-C: [CH2]c1ccncc1Br + [c]1ccccc1 | 386
- C-C: Brc1[c]ccnc1 + [CH2]c1ccccc1 | 390
- C-H: Brc1cn[c]cc1Cc1ccccc1 + [H] | 452
- C-H: Brc1[c]nccc1Cc1ccccc1 + [H] | 454
- C-H: Brc1cnccc1Cc1c[c]ccc1 + [H] | 472
- C-H: Brc1cnccc1Cc1[c]cccc1 + [H] | 472
- C-H: Brc1cnccc1Cc1cc[c]cc1 + [H] | 473
- C-H: Brc1cnc[c]c1Cc1ccccc1 + [H] | 474

## CSc1cccc(S(=O)(=O)NCS(C)(=O)=O)c1

- C-S: [CH2]NS(=O)(=O)c1cccc(SC)c1 + C[S](=O)=O | 277
- C-S: [CH3] + CS(=O)(=O)CNS(=O)(=O)c1cccc([S])c1 | 290
- C-S: CSc1cccc(S(=O)(=O)NC[S](=O)=O)c1 + [CH3] | 292
- N-S: CSc1cccc([S](=O)=O)c1 + CS(=O)(=O)C[NH] | 310
- C-S: CSc1c[c]ccc1 + CS(=O)(=O)CN[S](=O)=O | 363
- C-S: C[S] + CS(=O)(=O)CNS(=O)(=O)c1c[c]ccc1 | 365
- C-N: CSc1cccc(S([NH])(=O)=O)c1 + [CH2]S(C)(=O)=O | 382
- C-H: CSc1cccc(S(=O)(=O)N[CH]S(C)(=O)=O)c1 + [H] | 392
- C-H: [CH2]Sc1cccc(S(=O)(=O)NCS(C)(=O)=O)c1 + [H] | 396
- N-H: CSc1cccc(S(=O)(=O)[N]CS(C)(=O)=O)c1 + [H] | 428
- C-H: [CH2]S(=O)(=O)CNS(=O)(=O)c1cccc(SC)c1 + [H] | 438
- C-H: CSc1c[c]cc(S(=O)(=O)NCS(C)(=O)=O)c1 + [H] | 473
- C-H: CSc1[c]ccc(S(=O)(=O)NCS(C)(=O)=O)c1 + [H] | 475
- C-H: CSc1[c]c(S(=O)(=O)NCS(C)(=O)=O)ccc1 + [H] | 475
- C-H: CSc1cc[c]c(S(=O)(=O)NCS(C)(=O)=O)c1 + [H] | 482

## C=CC=CC=CC(C)(C)C

- C-C: C=CC=CC=C[C](C)C + [CH3] | 273
- C-H: C=CC=C[C]=CC(C)(C)C + [H] | 401
- C-H: C=[C]C=CC=CC(C)(C)C + [H] | 404
- C-C: [CH]=CC=CC=C + C[C](C)C | 414
- C-H: [CH2]C(C)(C)C=CC=CC=C + [H] | 427
- C-H: C=C[C]=CC=CC(C)(C)C + [H] | 434
- C-H: C=CC=[C]C=CC(C)(C)C + [H] | 437
- C-H: C=CC=CC=[C]C(C)(C)C + [H] | 455
- C-H: [CH]=CC=CC=CC(C)(C)C + [H] | 468
- C-C: [CH]=C + [CH]=CC=CC(C)(C)C | 492
- C-C: [CH]=CC=C + [CH]=CC(C)(C)C | 493

## NCc1cccc(C(=O)NCc2ccccc2)c1

- C-N: [NH2] + [CH2]c1cccc(C(=O)NCc2ccccc2)c1 | 309
- C-H: N[CH]c1cccc(C(=O)NCc2ccccc2)c1 + [H] | 334
- C-H: NCc1cccc(C(=O)N[CH]c2ccccc2)c1 + [H] | 344
- C-N: [NH]C(=O)c1cccc(CN)c1 + [CH2]c1ccccc1 | 345
- C-C: [CH2]NC(=O)c1cccc(CN)c1 + [c]1ccccc1 | 400
- C-C: [CH2]N + O=C(NCc1ccccc1)c1c[c]ccc1 | 401
- C-N: NCc1cccc([C]=O)c1 + [NH]Cc1ccccc1 | 405
- N-H: [NH]Cc1cccc(C(=O)NCc2ccccc2)c1 + [H] | 418
- C-C: NCc1c[c]ccc1 + O=[C]NCc1ccccc1 | 426
- N-H: NCc1cccc(C(=O)[N]Cc2ccccc2)c1 + [H] | 447
- C-H: NCc1cc[c]c(C(=O)NCc2ccccc2)c1 + [H] | 465
- C-H: NCc1[c]c(C(=O)NCc2ccccc2)ccc1 + [H] | 466
- C-H: NCc1cccc(C(=O)NCc2[c]cccc2)c1 + [H] | 470
- C-H: NCc1cccc(C(=O)NCc2c[c]ccc2)c1 + [H] | 471
- C-H: NCc1c[c]cc(C(=O)NCc2ccccc2)c1 + [H] | 471
- C-H: NCc1[c]ccc(C(=O)NCc2ccccc2)c1 + [H] | 472
- C-H: NCc1cccc(C(=O)NCc2cc[c]cc2)c1 + [H] | 472

## CCC1(C(C)C)CC1

- C-C: C[CH]C1(CC)CC1 + [CH3] | 354
- C-C: [CH3] + [CH2]C1(C(C)C)CC1 | 355
- C-C: CC[C]1CC1 + C[CH]C | 389
- C-C: [CH2]C + CC(C)[C]1CC1 | 393
- C-H: CCC1([C](C)C)CC1 + [H] | 397
- C-H: C[CH]C1(C(C)C)CC1 + [H] | 398
- C-H: [CH2]CC1(C(C)C)CC1 + [H] | 420
- C-H: [CH2]C(C)C1(CC)CC1 + [H] | 423
- C-H: CCC1(C(C)C)[CH]C1 + [H] | 453

## CC(=O)OCNC(=O)C(N)C(C)(C)C

- C-C: CC(=O)OCNC(=O)[CH]N + C[C](C)C | 300
- C-N: CC(=O)OCNC(=O)[CH]C(C)(C)C + [NH2] | 341
- C-C: CC(=O)OCN[C]=O + CC(C)(C)[CH]N | 344
- C-O: CC([O])=O + [CH2]NC(=O)C(N)C(C)(C)C | 356
- C-C: C[C](C)C(N)C(=O)NCOC(C)=O + [CH3] | 356
- C-H: CC(=O)OCNC(=O)[C](N)C(C)(C)C + [H] | 358
- C-C: [CH3] + CC(C)(C)C(N)C(=O)NCO[C]=O | 395
- C-H: CC(=O)O[CH]NC(=O)C(N)C(C)(C)C + [H] | 409
- C-H: [CH2]C(=O)OCNC(=O)C(N)C(C)(C)C + [H] | 412
- C-N: CC(=O)OC[NH] + CC(C)(C)C(N)[C]=O | 413
- C-N: [CH2]OC(C)=O + CC(C)(C)C(N)C([NH])=O | 418
- N-H: CC(=O)OCNC(=O)C([NH])C(C)(C)C + [H] | 419
- C-O: C[C]=O + CC(C)(C)C(N)C(=O)NC[O] | 420
- C-H: [CH2]C(C)(C)C(N)C(=O)NCOC(C)=O + [H] | 423
- N-H: CC(=O)OC[N]C(=O)C(N)C(C)(C)C + [H] | 464